**Calculated electron affinities of radicals (isolated molecules, 298.15 K, ±0.6 kcal/mol)**

radical                           anion                              electron affinity (kcal/mol)
CO[C]1CC(Cl)OC1=O                 CO[C-]1CC(Cl)OC1=O                 40.5
C=C[C](N)C(=O)NCOC(F)(F)F         C=C[C-](N)C(=O)NCOC(F)(F)F         42.0
CC(=O)[C](NC(=O)c1ccccc1)C(C)C    CC(=O)[C-](NC(=O)c1ccccc1)C(C)C    44.1
O=C1OC(C(F)(F)F)C[C]1F            O=C1OC(C(F)(F)F)C[C-]1F            50.0
CC(C)(C)c1ccc([O])cn1             CC(C)(C)c1ccc([O-])cn1             57.3
[CH2]C(=O)C(NC(=O)c1ccccc1)C(C)C  [CH2-]C(=O)C(NC(=O)c1ccccc1)C(C)C  57.7
CC(=O)C([N]C(=O)c1ccccc1)C(C)C    CC(=O)C([N-]C(=O)c1ccccc1)C(C)C    77.5
C=CC(N)C(=O)[N]COC(F)(F)F         C=CC(N)C(=O)[N-]COC(F)(F)F         83.5